## Heats of reaction, computed (gas phase, 298.15 K, machine-learned potential, ±3 kJ/mol)

reaction	type	ΔH (kJ/mol)	ΔG (kJ/mol)	log10 K
CN(C)c1cc(N)no1 + chlorine, ClCl → CN(C)c1onc(N)c1Cl + hydrogen chloride, Cl	chlorination of the aromatic ring	-101.2	-99.2	17.4
CN(C)c1cc(N)no1 + nitric acid, O[N+](=O)[O-] → CN(C)c1onc(N)c1[N+](=O)[O-] + water, O	nitration of the aromatic ring with nitric acid	-121.0	-114.1	20.0